Distorted molecules: calculated positions (Å) and forces (meV/Å, ±9); atoms in the order of the SMILES, hydrogens last

C[C@H](CN)c1ccc(F)cc1

Energy above the relaxed shape: 313 meV

23
positions, forces
C 0.824 2.296 -0.065 -365 121 754
C -0.022 1.177 -0.692 1530 -365 1303
C -1.469 1.459 -0.465 -1219 -1579 424
N -2.286 0.411 -1.135 -414 2947 -1035
C 0.401 -0.181 -0.103 -923 727 -858
C 0.749 -1.233 -0.950 250 218 2079
C 1.091 -2.456 -0.379 428 -602 -2020
C 1.023 -2.647 0.956 272 -721 1601
F 1.358 -3.856 1.506 -185 663 -524
C 0.652 -1.633 1.814 -401 -324 474
C 0.310 -0.411 1.266 96 352 873
H 0.598 3.229 -0.567 -87 308 92
H 1.875 2.116 -0.191 545 -209 -169
H 0.673 2.422 1.041 -149 -153 -1027
H 0.197 1.159 -1.751 -152 -51 -316
H -1.704 2.408 -0.896 -323 656 -206
H -1.718 1.467 0.623 444 340 -533
H -3.272 0.646 -1.037 305 -260 -12
H -2.119 -0.442 -0.719 293 -2136 1071
H 0.848 -1.078 -1.982 -30 119 -1223
H 1.450 -3.245 -1.033 -152 -60 241
H 0.557 -1.839 2.882 146 148 -356
H 0.003 0.359 1.986 92 -139 -635

CO/C=C\c1cccc(-c2ccc(OC)cc2)c1

Energy above the relaxed shape: 608 meV

34
positions, forces
C -0.731 4.827 -0.382 742 -907 658
O -1.136 3.505 -0.720 2348 -186 1558
C -2.195 3.393 -1.457 -2730 -743 -1926
C -2.797 2.225 -1.842 1937 -97 1275
C -2.364 0.826 -1.502 -543 1670 -398
C -3.165 -0.208 -1.961 -1026 215 -807
C -2.840 -1.521 -1.696 -860 -605 -539
C -1.731 -1.807 -0.959 1126 -1234 1254
C -0.925 -0.793 -0.441 663 -480 -465
C 0.303 -1.141 0.322 -577 1999 892
C 1.101 -2.223 0.032 -1516 -1576 -2391
C 2.214 -2.518 0.740 1681 441 2035
C 2.585 -1.690 1.846 747 -1844 -1277
O 3.679 -1.889 2.642 271 -1011 -749
C 4.443 -3.066 2.309 1042 765 2601
C 1.829 -0.608 2.130 -552 2280 1625
C 0.709 -0.290 1.392 -136 -1438 -1031
C -1.222 0.521 -0.771 573 637 725
H 0.208 4.769 0.199 -503 -179 -511
H -1.464 5.272 0.249 -708 495 416
H -0.581 5.399 -1.265 144 570 -736
H -2.621 4.332 -1.809 -82 -95 23
H -3.663 2.321 -2.442 -626 118 -474
H -4.056 0.035 -2.570 586 -200 479
H -3.459 -2.343 -2.052 59 301 -5
H -1.460 -2.846 -0.681 -384 701 -374
H 0.808 -2.923 -0.830 477 1222 1339
H 2.808 -3.372 0.485 148 -255 -115
H 5.288 -3.089 3.074 -1078 104 -1091
H 3.876 -3.964 2.446 -554 -449 56
H 4.855 -3.053 1.334 314 321 -1004
H 2.105 0.033 3.001 -157 -648 -852
H 0.121 0.553 1.669 -390 476 61
H -0.552 1.317 -0.422 -434 -370 -255

O=C(O)[C@H](Br)N[C@H]1CO1

Energy above the relaxed shape: 1533 meV

15
positions, forces
O -1.371 1.944 1.148 -1296 1593 8864
C -1.299 1.841 0.045 2858 -2918 -10679
O -1.655 2.654 -0.984 571 -1299 298
C -0.581 0.601 -0.639 -713 -396 2445
Br -2.082 -0.612 -1.067 -599 -296 -259
N 0.316 0.007 0.277 1801 1266 -6399
C 1.069 -1.086 -0.111 -26 112 -2630
C 1.668 -1.889 0.874 5762 -2491 50
O 0.587 -2.403 0.227 -2374 -671 205
H -2.108 3.356 -0.583 -1237 2025 640
H -0.105 0.707 -1.561 445 794 -1340
H 0.036 -0.018 1.134 -2204 -74 6480
H 1.426 -1.113 -1.164 -138 542 991
H 1.757 -1.595 1.891 -1016 169 1028
H 2.654 -2.520 0.635 -1833 1644 306

O=C(CN[N+](=O)[O-])OCc1ccccc1

Energy above the relaxed shape: 4873 meV

25
positions, forces
O 1.584 -0.475 0.719 1445 1021 27
C 0.953 -1.298 0.170 -4636 547 -2665
C 0.542 -2.621 0.743 5555 2910 3196
N 1.673 -2.927 1.794 -2881 125 -2054
N 2.909 -3.001 1.126 1698 2735 21246
O 3.928 -3.104 2.191 -2919 1126 -3994
O 2.982 -3.358 0.135 1400 -4310 -15772
O 0.073 -1.042 -0.996 2910 -384 2044
C 0.377 0.249 -1.675 -5124 -1073 1327
C -0.641 1.294 -0.991 -1113 -3676 -4455
C -1.986 1.257 -1.531 2416 1773 2040
C -2.818 2.226 -1.001 -392 144 1121
C -2.390 3.054 0.064 566 709 475
C -1.050 3.027 0.556 -4518 1462 311
C -0.283 2.083 0.036 1462 -234 -650
H -0.371 -2.512 1.164 -2715 -182 1379
H 0.721 -3.345 0.112 -291 -3699 -3534
H 1.617 -2.389 2.642 950 317 -43
H 1.296 0.547 -1.363 3083 646 -68
H 0.143 -0.099 -2.720 645 1435 902
H -2.289 0.566 -2.270 -124 -472 -689
H -3.847 2.280 -1.314 -174 119 -64
H -3.073 3.750 0.563 27 -253 -565
H -0.715 3.691 1.345 -139 -135 -112
H 0.663 2.108 0.408 2870 -652 596